## Conformers (calculated, gas phase, atoms numbered as in the SMILES, hydrogens last, ±0.4 kJ/mol)

### O=C(O)C(=O)/C=C/[C@H](O)CCO

conformer,shape,ΔE (kJ/mol)
1,O1-C2-O3-H13 -180°; O1-C2-C4-O5 -180°; C2-C4-C6-C7 -179°; C6-C7-C8-O9 0°; C7-C8-O9-H17 174°; hydrogen bond O3-H···O5 2.00 Å; hydrogen bond O12-H···O9 2.12 Å,0.00
2,O1-C2-O3-H13 179°; O1-C2-C4-O5 -178°; C2-C4-C6-C7 -178°; C6-C7-C8-O9 0°; C7-C8-O9-H17 -65°; hydrogen bond O3-H···O5 1.99 Å,1.25
3,O1-C2-O3-H13 180°; O1-C2-C4-O5 -180°; C2-C4-C6-C7 1°; C6-C7-C8-O9 -125°; C7-C8-O9-H17 61°; hydrogen bond O3-H···O5 1.94 Å; hydrogen bond O12-H···O9 2.02 Å,1.34
4,O1-C2-O3-H13 180°; O1-C2-C4-O5 -179°; C2-C4-C6-C7 179°; C6-C7-C8-O9 4°; C7-C8-O9-H17 174°; hydrogen bond O3-H···O5 1.99 Å,4.04
5,O1-C2-O3-H13 -179°; O1-C2-C4-O5 178°; C2-C4-C6-C7 -179°; C6-C7-C8-O9 8°; C7-C8-O9-H17 56°; hydrogen bond O3-H···O5 1.99 Å,4.95

### O=C(O)C(=O)/C=C\[C@H](O)CCO

conformer,shape,ΔE (kJ/mol)
1,O1-C2-O3-H13 180°; O1-C2-C4-O5 -179°; C2-C4-C6-C7 171°; C6-C7-C8-O9 -158°; C7-C8-O9-H17 -168°; hydrogen bond O3-H···O5 1.99 Å; hydrogen bond O9-H···O12 1.96 Å,0.00
2,O1-C2-O3-H13 -179°; O1-C2-C4-O5 178°; C2-C4-C6-C7 -165°; C6-C7-C8-O9 -70°; C7-C8-O9-H17 73°; hydrogen bond O3-H···O5 2.01 Å; hydrogen bond O9-H···O5 2.00 Å; hydrogen bond O12-H···O9 2.00 Å,3.40
3,O1-C2-O3-H13 179°; O1-C2-C4-O5 -177°; C2-C4-C6-C7 170°; C6-C7-C8-O9 -151°; C7-C8-O9-H17 -81°; hydrogen bond O3-H···O5 1.99 Å; hydrogen bond O9-H···O12 1.98 Å,4.61
4,O1-C2-O3-H13 -179°; O1-C2-C4-O5 178°; C2-C4-C6-C7 -164°; C6-C7-C8-O9 -75°; C7-C8-O9-H17 75°; hydrogen bond O3-H···O5 2.00 Å; hydrogen bond O9-H···O5 2.10 Å,12.43
5,O1-C2-O3-H13 -179°; O1-C2-C4-O5 178°; C2-C4-C6-C7 -167°; C6-C7-C8-O9 -71°; C7-C8-O9-H17 73°; hydrogen bond O3-H···O5 2.01 Å; hydrogen bond O9-H···O5 2.04 Å,13.58